Calculated proton affinity by substituent (isolated molecules, 298.15 K, ±0.5 kcal/mol):

substituent: molecule | product | proton affinity (kcal/mol)
4-nitrophenyl: CC(C)(C)CSSCc1ccc([N+](=O)[O-])cc1 | CC(C)(C)C[SH+]SCc1ccc([N+](=O)[O-])cc1 | 193.9
H: CSSCC(C)(C)C | CS[SH+]CC(C)(C)C | 197.8
mercapto: CC(C)(C)CSSCS | CC(C)(C)C[SH+]SCS | 197.9
fluoromethyl: CC(C)(C)CSSCCF | CC(C)(C)C[SH+]SCCF | 200.6
tert-butyl: CC(C)(C)CSSCC(C)(C)C | CC(C)(C)CS[SH+]CC(C)(C)C | 202.3
dimethylphosphino: CP(C)CSSCC(C)(C)C | CP(C)CS[SH+]CC(C)(C)C | 204.4